Calculated positions (Å), a relaxed molecule. Atoms in the order of the SMILES, hydrogens last

O=C(O)CCC(=O)/C=C/S:

atom  x (Å)   y (Å)   z (Å)
O1    0.201   -2.302  1.191
C2    0.467   -1.453  2.001
O3    0.172   -1.578  3.309
C4    1.190   -0.167  1.711
C5    1.210   0.130   0.228
C6    -0.162  0.493   -0.298
O7    -1.106  0.654   0.451
C8    -0.270  0.659   -1.762
C9    -1.446  1.002   -2.304
S10   -1.683  1.225   -4.012
H11   -0.269  -2.430  3.407
H12   0.704   0.631   2.270
H13   2.203   -0.269  2.103
H14   1.579   -0.728  -0.335
H15   1.880   0.964   0.009
H16   0.610   0.493   -2.369
H17   -2.298  1.150   -1.655
H18   -2.982  1.522   -3.947

Bonds of each atom but hydrogen, with their lengths:
O1: C2 1.203
C2: O1 1.203, O3 1.347, C4 1.504
O3: C2 1.347, H11 0.964
C4: C2 1.504, C5 1.513, H12 1.089, H13 1.091
C5: C4 1.513, C6 1.514, H14 1.091, H15 1.092
C6: C5 1.514, O7 1.216, C8 1.477
O7: C6 1.216
C8: C6 1.477, C9 1.340, H16 1.082
C9: C8 1.340, S10 1.739, H17 1.081
S10: C9 1.739, H18 1.334

Double bonds: O1=C2, C6=O7, C8=C9

C8=C9 E: C6 and S10 on opposite sides